# Electron affinities of radicals, calculated (gas phase, 298.15 K, from a machine-learned potential, ±0.5 kcal/mol)

radical,anion,electron affinity (kcal/mol)
CSCOc1cccc(C[NH])c1,CSCOc1cccc(C[NH-])c1,26.6